Calculated bonds broken and formed (gas phase, 298.15 K, bond dissociation enthalpies in kcal/mol, machine-learned potential, ±0.5 kcal/mol):

CC(=O)OC=CC1CC1 + chloromethane (CCl) -> CC(=O)OC=CC1CC1C + hydrogen chloride (Cl)
Broken: C-H in CC(=O)OC=CC1CC1 109.4, C-Cl in chloromethane (CCl) 83.6
Formed: C-C in CC(=O)OC=CC1CC1C 98.2, H-Cl in hydrogen chloride (Cl) 103.0
ΔH = 193.0 - 201.2 = -8.2 kcal/mol